Electron affinities of radicals, computed (isolated molecules, 298.15 K, ±2 kJ/mol)

radical,anion,electron affinity (kJ/mol)
C=CCNC(=O)[CH]NC(C)=O,C=CCNC(=O)[CH-]NC(C)=O,150
NCN[C](CO)C(=O)O,NCN[C-](CO)C(=O)O,158
CS[C](N)C(=O)OCOC(C)=O,CS[C-](N)C(=O)OCOC(C)=O,158
[CH2]C(=O)NCC(=O)NCC=C,C=CCNC(=O)CNC([CH2-])=O,209
[CH2]C(=O)OCOC(=O)C(N)SC,[CH2-]C(=O)OCOC(=O)C(N)SC,220
NCNC(C[O])C(=O)O,NCNC(C[O-])C(=O)O,277
C=CC[N]C(=O)CNC(C)=O,C=CC[N-]C(=O)CNC(C)=O,317
C=CCNC(=O)C[N]C(C)=O,C=CCNC(=O)C[N-]C(C)=O,318